Isomers of C13H19N (calculated, gas phase, 298.15 K, from a machine-learned potential, ±3 kJ/mol):

| isomer | enthalpy above the lowest of these (kJ/mol) |
| --- | --- |
| Cc1ccc([C@H]2CC[C@@H]2N(C)C)cc1 | 106 |
| CC(C)(C)C/C=C/c1cccc(N)c1 | 15 |
| C[C@H](c1ccccc1)[C@@H]1CCCCN1 | 0 |